Bonds broken and formed, computed (isolated molecules, 298.15 K, bond dissociation enthalpies in kJ/mol, ±2 kJ/mol)

NC(=O)C(O)C=CC=O + Cl → NC(=O)C(Cl)C=CC=O + O
Broken: C-O in NC(=O)C(O)C=CC=O 334.4, Cl-H in Cl 431.1
Formed: C-Cl in NC(=O)C(Cl)C=CC=O 268.3, O-H in O 496.4
ΔH = 765.5 - 764.7 = 0.8 kJ/mol

O=C(C=CCO)CF + CCl → CO + O=C(C=CCCl)CF
Broken: O-C in O=C(C=CCO)CF 315.7, C-Cl in CCl 349.7
Formed: O-C in CO 384.1, C-Cl in O=C(C=CCCl)CF 271.6
ΔH = 665.4 - 655.7 = 9.7 kJ/mol

O=CC=CC(O)B(O)O + F → OB(O)C(O)F + C=CC=O
Broken: C-C in O=CC=CC(O)B(O)O 377.6, F-H in F 570.3
Formed: C-F in OB(O)C(O)F 432.0, C-H in C=CC=O 468.3
ΔH = 947.9 - 900.3 = 47.6 kJ/mol